**Deprotonation enthalpies, computed (isolated molecules, 298.15 K, ±0.5 kcal/mol)**

**COCC(=O)NO**

ion formed      atom  deprotonation enthalpy (kcal/mol)
COCC(=O)[N-]O   N     342.2
COCC(=O)N[O-]   O     353.5
CO[CH-]C(=O)NO  C     365.4

**CC(=O)C(=O)CP(C)C**

ion formed              atom  deprotonation enthalpy (kcal/mol)
CC(=O)C(=O)[CH-]P(C)C   C     345.2
[CH2-]C(=O)C(=O)CP(C)C  C     351.6

**CC(C)CC(C=O)N=O**

ion formed          atom  deprotonation enthalpy (kcal/mol)
CC(C)C[C-](C=O)N=O  C     324.5